# Tautomers, computed (gas phase, 298.15 K, ±0.6 kcal/mol)

| tautomer A | tautomer B | ΔH (A to B) (kcal/mol) | ΔG (A to B) (kcal/mol) | B at equilibrium (%) |
| --- | --- | --- | --- | --- |
| CS(=O)(=O)c1ccc2c(c1)=NC(=C(N)O)N=2 | CS(=O)(=O)c1ccc2nc(C(N)=O)[nH]c2c1 | -22.3 | -22.7 | >99 |
| CS(=O)(=O)c1ccc2[nH]c(C(N)=O)nc2c1 | CS(=O)(=O)c1ccc2nc(C(N)=O)[nH]c2c1 | 0.1 | 0.1 | 46 |
| CS(=O)(=O)c1ccc2nc(C(=N)O)[nH]c2c1 | CS(=O)(=O)c1ccc2nc(C(N)=O)[nH]c2c1 | -12.2 | -12.7 | >99 |
| CS(=O)(=O)c1ccc2c(c1)=NC(C(N)=O)N=2 | CS(=O)(=O)c1ccc2nc(C(N)=O)[nH]c2c1 | -41.0 | -40.8 | >99 |
| C#CC1CCC(=C(O)OC)CC1 | C#CC1CCC(C(=O)OC)CC1 | -27.8 | -27.4 | >99 |
| C=C(O)OC1CCN(N=C(C)O)C1 | CC(=O)NN1CCC(OC(C)=O)C1 | -30.5 | -30.9 | >99 |
| C=C(O)OC1CCN(NC(C)=O)C1 | CC(=O)NN1CCC(OC(C)=O)C1 | -27.4 | -27.2 | >99 |
| CC(=O)OC1CCN(N=C(C)O)C1 | CC(=O)NN1CCC(OC(C)=O)C1 | -4.6 | -4.2 | >99 |
| C=C(O)NN1CCC(OC(=C)O)C1 | CC(=O)NN1CCC(OC(C)=O)C1 | -48.7 | -49.2 | >99 |
| C=C(CF)CC=NC(=C)O | C=C(C=CNC(C)=O)CF | -25.6 | -25.8 | >99 |
| CC(=O)N=CC=C(C)CF | C=C(C=CNC(C)=O)CF | -6.0 | -5.0 | >99 |
| C=C(CF)CC=NC(C)=O | C=C(C=CNC(C)=O)CF | -11.1 | -10.3 | >99 |
| C=C(C=CNC(=C)O)CF | C=C(C=CNC(C)=O)CF | -24.1 | -24.1 | >99 |
| C=Cc1ccc2ccc(=S)cc-2[nH]1 | C=Cc1ccc2ccc(S)cc2n1 | -15.0 | -15.3 | >99 |
| C=Cc1ccc2c(n1)CC(=S)C=C2 | C=Cc1ccc2ccc(S)cc2n1 | -15.3 | -15.3 | >99 |
| CS(=O)(=O)C1=C(O)OC(Br)C1 | CS(=O)(=O)C1CC(Br)OC1=O | -13.9 | -14.3 | >99 |
| CC(C)N=C(S)NOC(F)(F)F | CC(C)NC(=S)NOC(F)(F)F | -13.2 | -12.8 | >99 |
| CC(C)NC(S)=NOC(F)(F)F | CC(C)NC(=S)NOC(F)(F)F | -4.6 | -4.1 | >99 |
| NC(OCc1nnc[nH]1)OC(F)(F)F | NC(OCc1nc[nH]n1)OC(F)(F)F | -4.6 | -4.7 | >99 |
| NC(OCc1ncn[nH]1)OC(F)(F)F | NC(OCc1nc[nH]n1)OC(F)(F)F | 1.2 | 1.1 | 14 |
| O=C1CC=c2ccc(Cc3ccccc3)cc2=N1 | Oc1ccc2ccc(Cc3ccccc3)cc2n1 | -34.0 | -33.1 | >99 |
| OC1=CC=c2ccc(=Cc3ccccc3)cc2N1 | Oc1ccc2ccc(Cc3ccccc3)cc2n1 | -32.8 | -32.2 | >99 |
| O=c1ccc2ccc(Cc3ccccc3)cc2[nH]1 | Oc1ccc2ccc(Cc3ccccc3)cc2n1 | 2.6 | 2.9 | <1 |
| OC1=Nc2cc(=Cc3ccccc3)ccc2=CC1 | Oc1ccc2ccc(Cc3ccccc3)cc2n1 | -29.7 | -29.3 | >99 |
| C[Si](C)(C)C1=CC=CNC1=C1C=CC(=N)C=C1 | C[Si](C)(C)c1cccnc1-c1ccc(N)cc1 | -35.9 | -35.8 | >99 |
| C[Si](C)(C)c1cccnc1C1C=CC(=N)C=C1 | C[Si](C)(C)c1cccnc1-c1ccc(N)cc1 | -27.2 | -27.2 | >99 |
| CS(=O)(=O)CC=CC(=N)O | CS(=O)(=O)CC=CC(N)=O | -12.1 | -12.1 | >99 |
| C=C(O)NC1CC(CN)CO1 | CC(=O)NC1CC(CN)CO1 | -23.0 | -24.7 | >99 |
| CC(O)=NC1CC(CN)CO1 | CC(=O)NC1CC(CN)CO1 | -8.7 | -9.8 | >99 |